**Calculated electron affinities of radicals (gas phase, 298.15 K, machine-learned potential, ±2 kJ/mol)**

| radical | anion | electron affinity (kJ/mol) |
| --- | --- | --- |
| CCC1CCCC(C[NH])C1 | CCC1CCCC(C[NH-])C1 | 75 |
| CCC1CCC[C](C(N)=O)C1 | CCC1CCC[C-](C(N)=O)C1 | 132 |
| CCC1CCCC(C([NH])=O)C1 | CCC1CCCC(C([NH-])=O)C1 | 279 |